## Computed enthalpies of homolysis (isolated molecules, 298.15 K, some bonds left out, machine-learned potential, ±2 kJ/mol)

### N#Cc1ccc(C2C=C(CCl)C2)cc1

bond,radicals formed,enthalpy of homolysis (kJ/mol)
C-C,[C]#N + ClCC1=CC(c2cc[c]cc2)C1,562.2
C-H,N#Cc1[c]cc(C2C=C(CCl)C2)cc1 + hydrogen atom ([H]),478.4
C-H,N#Cc1c[c]c(C2C=C(CCl)C2)cc1 + hydrogen atom ([H]),475.7
C-H,N#Cc1ccc(C2[C]=C(CCl)C2)cc1 + hydrogen atom ([H]),469.8
C-C,N#Cc1ccc(C2C=[C]C2)cc1 + [CH2]Cl,428.8
C-C,N#Cc1cc[c]cc1 + ClCC1=C[CH]C1,398.5
C-H,N#Cc1ccc(C2[CH]C(CCl)=C2)cc1 + hydrogen atom ([H]),387.3
C-H,N#Cc1ccc(C2C=C([CH]Cl)C2)cc1 + hydrogen atom ([H]),352.4
C-H,N#Cc1ccc([C]2C=C(CCl)C2)cc1 + hydrogen atom ([H]),336.8
C-Cl,[CH2]C1=CC(c2ccc(C#N)cc2)C1 + chlorine atom ([Cl]),289.5

### OOC[SiH3]

bond,radicals formed,enthalpy of homolysis (kJ/mol)
Si-H,OOC[SiH2] + hydrogen atom ([H]),386.4
O-H,[O]OC[SiH3] + hydrogen atom ([H]),356.7
C-O,[O]O + [CH2][SiH3],266.5
O-O,hydroxyl radical ([OH]) + [O]C[SiH3],156.6

### C=CNC(C)=O

bond,radicals formed,enthalpy of homolysis (kJ/mol)
C-H,[CH]=CNC(C)=O + hydrogen atom ([H]),471.2
C-N,vinyl radical ([CH]=C) + CC([NH])=O,460.2
C-H,C=[C]NC(C)=O + hydrogen atom ([H]),457.7
C-H,[CH2]C(=O)NC=C + hydrogen atom ([H]),410.0
N-H,C=C[N]C(C)=O + hydrogen atom ([H]),399.4
C-C,C=CN[C]=O + methyl radical ([CH3]),372.7
C-N,C=C[NH] + acetyl radical (C[C]=O),347.0

### O=C(O)CC1CCC([N+](=O)[O-])C1=O

bond,radicals formed,enthalpy of homolysis (kJ/mol)
O-H,[O]C(=O)CC1CCC([N+](=O)[O-])C1=O + hydrogen atom ([H]),467.7
C-O,O=[C]CC1CCC([N+](=O)[O-])C1=O + hydroxyl radical ([OH]),464.1
C-H,O=C(O)CC1[CH]CC([N+](=O)[O-])C1=O + hydrogen atom ([H]),413.7
C-H,O=C(O)CC1C[CH]C([N+](=O)[O-])C1=O + hydrogen atom ([H]),413.4
C-H,O=C(O)[CH]C1CCC([N+](=O)[O-])C1=O + hydrogen atom ([H]),404.5
C-C,O=[C]O + [CH2]C1CCC([N+](=O)[O-])C1=O,397.3
C-H,O=C(O)CC1CC[C]([N+](=O)[O-])C1=O + hydrogen atom ([H]),396.8
C-H,O=C(O)C[C]1CCC([N+](=O)[O-])C1=O + hydrogen atom ([H]),370.4
C-C,[CH2]C(=O)O + O=C1[CH]CCC1[N+](=O)[O-],328.4
C-N,O=C(O)CC1CC[CH]C1=O + O=[N+][O-],211.2

### CC(N)(C#N)C1CO1

bond,radicals formed,enthalpy of homolysis (kJ/mol)
C-C,C[C](N)C1CO1 + [C]#N,452.4
C-H,CC(N)(C#N)C1[CH]O1 + hydrogen atom ([H]),439.5
C-H,CC(N)(C#N)[C]1CO1 + hydrogen atom ([H]),436.9
N-H,CC([NH])(C#N)C1CO1 + hydrogen atom ([H]),434.3
C-H,[CH2]C(N)(C#N)C1CO1 + hydrogen atom ([H]),433.5
C-C,C[C](N)C#N + [CH]1CO1,334.2
C-N,C[C](C#N)C1CO1 + amino radical ([NH2]),320.3
C-C,methyl radical ([CH3]) + N#C[C](N)C1CO1,302.5

### CC(=O)CCC(N)(C#N)C(F)(F)F

bond,radicals formed,enthalpy of homolysis (kJ/mol)
C-F,CC(=O)CCC(N)(C#N)[C](F)F + fluorine atom ([F]),527.5
N-H,CC(=O)CCC([NH])(C#N)C(F)(F)F + hydrogen atom ([H]),438.0
C-C,CC(=O)CC[C](N)C(F)(F)F + [C]#N,437.6
C-H,CC(=O)C[CH]C(N)(C#N)C(F)(F)F + hydrogen atom ([H]),417.7
C-H,[CH2]C(=O)CCC(N)(C#N)C(F)(F)F + hydrogen atom ([H]),401.7
C-H,CC(=O)[CH]CC(N)(C#N)C(F)(F)F + hydrogen atom ([H]),389.3
C-C,[CH2]C(C)=O + [CH2]C(N)(C#N)C(F)(F)F,368.0
C-C,methyl radical ([CH3]) + N#CC(N)(CC[C]=O)C(F)(F)F,360.8
C-C,acetyl radical (C[C]=O) + [CH2]CC(N)(C#N)C(F)(F)F,358.9
C-N,CC(=O)CC[C](C#N)C(F)(F)F + amino radical ([NH2]),333.9
C-C,CC(=O)CC[C](N)C#N + F[C](F)F,322.4
C-C,[CH2]CC(C)=O + N#C[C](N)C(F)(F)F,320.5

### Fc1coc(-c2ccccc2)c1

bond,radicals formed,enthalpy of homolysis (kJ/mol)
C-C,Fc1c[c]oc1 + phenyl radical ([c]1ccccc1),534.2
C-F,fluorine atom ([F]) + [c]1coc(-c2ccccc2)c1,532.8
C-H,Fc1[c]oc(-c2ccccc2)c1 + hydrogen atom ([H]),510.5
C-H,Fc1[c]c(-c2ccccc2)oc1 + hydrogen atom ([H]),507.0
C-H,Fc1coc(-c2cc[c]cc2)c1 + hydrogen atom ([H]),473.3
C-H,Fc1coc(-c2[c]cccc2)c1 + hydrogen atom ([H]),472.0
C-H,Fc1coc(-c2c[c]ccc2)c1 + hydrogen atom ([H]),472.0

### CC(C)C1CC(=O)N(C(F)(F)F)C1

bond,radicals formed,enthalpy of homolysis (kJ/mol)
C-F,CC(C)C1CC(=O)N([C](F)F)C1 + fluorine atom ([F]),523.8
C-H,[CH2]C(C)C1CC(=O)N(C(F)(F)F)C1 + hydrogen atom ([H]),427.4
C-N,CC(C)C1C[N]C(=O)C1 + F[C](F)F,425.8
C-H,C[C](C)C1CC(=O)N(C(F)(F)F)C1 + hydrogen atom ([H]),409.7
C-H,CC(C)[C]1CC(=O)N(C(F)(F)F)C1 + hydrogen atom ([H]),407.9
C-H,CC(C)C1[CH]N(C(F)(F)F)C(=O)C1 + hydrogen atom ([H]),399.7
C-H,CC(C)C1[CH]C(=O)N(C(F)(F)F)C1 + hydrogen atom ([H]),398.6
C-C,methyl radical ([CH3]) + C[CH]C1CC(=O)N(C(F)(F)F)C1,373.9
C-C,isopropyl radical (C[CH]C) + O=C1C[CH]CN1C(F)(F)F,364.5